Bond strengths, calculated (gas phase, 298.15 K, ±0.5 kcal/mol):

COC(=O)COCBr

| bond | radicals formed | bond dissociation enthalpy (kcal/mol) |
| --- | --- | --- |
| C-O | methoxy radical, C[O] + O=[C]COCBr | 100.3 |
| C-H | [CH2]OC(=O)COCBr + hydrogen atom, [H] | 99.9 |
| C-H | COC(=O)CO[CH]Br + hydrogen atom, [H] | 98.3 |
| C-H | COC(=O)[CH]OCBr + hydrogen atom, [H] | 91.5 |
| C-O | methyl radical, [CH3] + [O]C(=O)COCBr | 90.0 |
| C-C | CO[C]=O + [CH2]OCBr | 90.0 |
| C-O | COC(=O)C[O] + [CH2]Br | 88.9 |
| C-O | [CH2]C(=O)OC + [O]CBr | 80.0 |
| C-Br | [CH2]OCC(=O)OC + bromine atom, [Br] | 70.5 |

COC(=O)COCC(=O)O

| bond | radicals formed | bond dissociation enthalpy (kcal/mol) |
| --- | --- | --- |
| O-H | COC(=O)COCC([O])=O + hydrogen atom, [H] | 110.8 |
| C-O | COC(=O)COC[C]=O + hydroxyl radical, [OH] | 108.5 |
| C-O | methoxy radical, C[O] + O=[C]COCC(=O)O | 99.7 |
| C-H | [CH2]OC(=O)COCC(=O)O + hydrogen atom, [H] | 99.7 |
| C-C | CO[C]=O + [CH2]OCC(=O)O | 89.6 |
| C-O | methyl radical, [CH3] + [O]C(=O)COCC(=O)O | 89.2 |
| C-C | [CH2]OCC(=O)OC + O=[C]O | 88.6 |
| C-H | COC(=O)CO[CH]C(=O)O + hydrogen atom, [H] | 88.4 |
| C-H | COC(=O)[CH]OCC(=O)O + hydrogen atom, [H] | 88.2 |
| C-O | COC(=O)C[O] + [CH2]C(=O)O | 81.4 |
| C-O | [CH2]C(=O)OC + [O]CC(=O)O | 80.9 |

COC(=O)COCC(=O)OC

| bond | radicals formed | bond dissociation enthalpy (kcal/mol) |
| --- | --- | --- |
| C-H | [CH2]OC(=O)COCC(=O)OC + hydrogen atom, [H] | 99.6 |
| C-O | methoxy radical, C[O] + COC(=O)COC[C]=O | 99.5 |
| C-C | CO[C]=O + [CH2]OCC(=O)OC | 89.5 |
| C-O | methyl radical, [CH3] + COC(=O)COCC([O])=O | 88.9 |
| C-H | COC(=O)[CH]OCC(=O)OC + hydrogen atom, [H] | 87.9 |
| C-O | [CH2]C(=O)OC + COC(=O)C[O] | 81.5 |

COC(=O)COCC(C)(C)C

| bond | radicals formed | bond dissociation enthalpy (kcal/mol) |
| --- | --- | --- |
| C-H | [CH2]C(C)(C)COCC(=O)OC + hydrogen atom, [H] | 102.5 |
| C-H | [CH2]OC(=O)COCC(C)(C)C + hydrogen atom, [H] | 99.5 |
| C-O | methoxy radical, C[O] + CC(C)(C)COC[C]=O | 99.3 |
| C-H | COC(=O)CO[CH]C(C)(C)C + hydrogen atom, [H] | 96.5 |
| C-O | COC(=O)C[O] + [CH2]C(C)(C)C | 88.9 |
| C-C | COC(=O)COC[C](C)C + methyl radical, [CH3] | 88.8 |
| C-O | methyl radical, [CH3] + CC(C)(C)COCC([O])=O | 88.5 |
| C-C | CO[C]=O + [CH2]OCC(C)(C)C | 88.0 |
| C-H | COC(=O)[CH]OCC(C)(C)C + hydrogen atom, [H] | 87.7 |
| C-C | [CH2]OCC(=O)OC + tert-butyl radical, C[C](C)C | 86.0 |
| C-O | [CH2]C(=O)OC + CC(C)(C)C[O] | 79.0 |